Bonds broken and formed (calculated, isolated molecules, 298.15 K, bond dissociation enthalpies in kJ/mol, ±2 kJ/mol)

O=CC1CCC1CO + hydrogen peroxide, OO -> OCO + O=CC1CCC1O; broken C-C in O=CC1CCC1CO 370.0, O-O in hydrogen peroxide, OO 209.5; formed C-O in OCO 412.8, C-O in O=CC1CCC1O 412.3; ΔH 579.5 - 825.1 = -245.6 kJ/mol

CCC(C)CBr + hydrogen fluoride, F -> CCC(F)CBr + methane, C; broken C-C in CCC(C)CBr 358.4, F-H in hydrogen fluoride, F 570.3; formed C-F in CCC(F)CBr 463.3, C-H in methane, C 438.0; ΔH 928.7 - 901.3 = 27.4 kJ/mol